Tautomers, computed (isolated molecules, 298.15 K, machine-learned potential, ±0.5 kcal/mol)

| tautomer A | tautomer B | ΔH (A to B) (kcal/mol) | ΔG (A to B) (kcal/mol) | B at equilibrium (%) |
| --- | --- | --- | --- | --- |
| C=CC1CCN(NC(=C)O)CC1 | C=CC1CCN(NC(C)=O)CC1 | -21.3 | -22.3 | >99 |
| C=CC1CCN(N=C(C)O)CC1 | C=CC1CCN(NC(C)=O)CC1 | -5.9 | -6.8 | >99 |